**Computed bond dissociation enthalpy by substituent (isolated molecules, 298.15 K, ±0.5 kcal/mol)**

substituent: molecule | product | bond dissociation enthalpy (kcal/mol)
- acetyl: CC(=O)CC(=O)OCBr | CC(=O)C[C]=O + [O]CBr | 96.3
- methylperoxy: COOCC(=O)OCBr | COOC[C]=O + [O]CBr | 94.9
- tert-butyl: CC(C)(C)CC(=O)OCBr | CC(C)(C)C[C]=O + [O]CBr | 96.4
- methoxy: COCC(=O)OCBr | COC[C]=O + [O]CBr | 94.7
- methylsulfonyl: CS(=O)(=O)CC(=O)OCBr | CS(=O)(=O)C[C]=O + [O]CBr | 97.5
- aminomethyl: NCCC(=O)OCBr | NCC[C]=O + [O]CBr | 97.2
- nitro: O=C(C[N+](=O)[O-])OCBr | O=[C]C[N+](=O)[O-] + [O]CBr | 95.5
- carbamoyl: NC(=O)CC(=O)OCBr | NC(=O)C[C]=O + [O]CBr | 97.1